# Conformers, calculated (gas phase, atoms numbered as in the SMILES, hydrogens last, ±0.1 kcal/mol)

## O=C([C@@H](O)c1ccoc1)[C@@]12CCCCN[C@H]1CC2

| conformer | shape | relative energy (kcal/mol) |
| --- | --- | --- |
| 1 | O1-C2-C3-O4 -31°; C2-C3-O4-H20 30°; C2-C3-C5-C6 132°; O1-C2-C10-C11 -139°; hydrogen bond O4-H···O1 2.10 Å | 0.00 |
| 2 | O1-C2-C3-O4 -3°; C2-C3-O4-H20 1°; C2-C3-C5-C6 82°; O1-C2-C10-C11 -80°; hydrogen bond O4-H···O1 1.91 Å | 0.46 |
| 3 | O1-C2-C3-O4 -29°; C2-C3-O4-H20 28°; C2-C3-C5-C6 -49°; O1-C2-C10-C11 12°; hydrogen bond O4-H···O1 2.02 Å | 1.97 |
| 4 | O1-C2-C3-O4 162°; C2-C3-O4-H20 58°; C2-C3-C5-C6 47°; O1-C2-C10-C11 40°; hydrogen bond O4-H···N15 1.76 Å | 2.22 |
| 5 | O1-C2-C3-O4 -31°; C2-C3-O4-H20 35°; C2-C3-C5-C6 146°; O1-C2-C10-C11 15°; hydrogen bond O4-H···O1 2.09 Å | 2.92 |

## O=C([C@@H](O)c1ccoc1)[C@]12CCCCN[C@H]1CC2

| conformer | shape | relative energy (kcal/mol) |
| --- | --- | --- |
| 1 | O1-C2-C3-O4 -7°; C2-C3-O4-H20 4°; C2-C3-C5-C6 81°; O1-C2-C10-C11 142°; hydrogen bond O4-H···O1 1.91 Å | 0.00 |
| 2 | O1-C2-C3-O4 -25°; C2-C3-O4-H20 24°; C2-C3-C5-C6 136°; O1-C2-C10-C11 -27°; hydrogen bond O4-H···O1 2.04 Å | 0.64 |
| 3 | O1-C2-C3-O4 -2°; C2-C3-O4-H20 0°; C2-C3-C5-C6 -65°; O1-C2-C10-C11 134°; hydrogen bond O4-H···O1 1.94 Å | 0.89 |
| 4 | O1-C2-C3-O4 -18°; C2-C3-O4-H20 16°; C2-C3-C5-C6 129°; O1-C2-C10-C11 -28°; hydrogen bond O4-H···O1 1.98 Å | 1.59 |
| 5 | O1-C2-C3-O4 -32°; C2-C3-O4-H20 28°; C2-C3-C5-C6 -56°; O1-C2-C10-C11 -18°; hydrogen bond O4-H···O1 2.07 Å | 2.33 |